Distorted molecules, calculated positions (bohr) and forces (hartree/bohr, ±0.00018). Atoms in the order of the SMILES, hydrogens last

## O/N=C(\C[SiH3])c1ccco1

Energy above the relaxed shape: 0.1358 hartree

atom x y z Fx Fy Fz
O1 -2.580 4.441 2.443 0.0089 -0.0112 -0.0131
N2 -1.073 2.306 2.877 0.0305 -0.0287 -0.0697
C3 0.128 1.200 0.174 -0.0921 0.0686 0.2750
C4 -0.606 2.564 -1.753 -0.0066 0.0390 -0.1300
Si5 -3.473 1.122 -3.291 -0.0053 -0.0011 -0.0070
C6 1.374 -0.827 1.041 0.0331 -0.0366 -0.0401
C7 1.872 -2.420 3.000 -0.0023 -0.0022 0.0139
C8 3.496 -4.335 2.020 -0.0019 0.0043 0.0004
C9 3.857 -3.770 -0.454 0.0038 -0.0020 -0.0074
O10 2.579 -1.639 -1.090 0.0299 -0.0388 -0.0105
H11 -3.109 4.876 4.121 0.0007 -0.0001 0.0026
H12 1.018 2.215 -2.969 -0.0027 0.0103 -0.0283
H13 -0.902 4.592 -1.583 0.0024 -0.0016 0.0119
H14 -3.082 -1.622 -3.596 0.0011 0.0006 0.0006
H15 -5.730 1.556 -1.721 0.0012 0.0003 0.0008
H16 -3.845 2.281 -5.802 -0.0007 0.0002 0.0000
H17 1.152 -2.226 4.888 0.0000 -0.0007 -0.0002
H18 4.289 -5.919 3.019 -0.0007 0.0009 0.0003
H19 4.914 -4.649 -1.947 0.0006 -0.0010 0.0006

Bond to hydrogen, length, relaxed length, force on H away from its neighbour:
O1–H11 1.812 1.812 0.0022
C4–H12 2.059 2.059 0.0128
C4–H13 2.057 2.057 -0.0009
Si5–H14 2.788 2.788 -0.0005
Si5–H15 2.783 2.783 -0.0005
Si5–H16 2.790 2.790 0.0002
C7–H17 2.030 2.030 -0.0003
C8–H18 2.034 2.034 -0.0008
C9–H19 2.030 2.030 0.0003

## COc1ccc(COC(=O)OCC#N)cc1

Energy above the relaxed shape: 0.0204 hartree

atom x y z Fx Fy Fz
C1 4.110 -6.125 -4.965 -0.0001 0.0003 -0.0004
O2 3.124 -6.505 -2.508 0.0002 0.0011 -0.0006
C3 2.599 -4.409 -1.128 -0.0047 -0.0102 0.0118
C4 1.639 -4.845 1.293 0.0059 -0.0029 -0.0156
C5 1.058 -2.829 2.845 -0.0153 -0.0252 0.0395
C6 1.315 -0.381 2.270 0.0539 0.0235 -0.1329
C7 0.738 1.820 3.721 -0.0125 0.0146 0.0363
O8 -1.965 2.310 3.699 -0.0037 0.0041 0.0003
C9 -2.752 3.698 1.778 0.0002 -0.0003 0.0001
O10 -1.487 4.695 0.177 0.0000 0.0001 0.0001
O11 -5.292 3.825 1.906 -0.0004 0.0001 0.0000
C12 -6.394 5.344 -0.014 0.0007 0.0001 -0.0001
C13 -6.157 8.050 0.564 -0.0001 -0.0009 -0.0002
N14 -6.020 10.180 1.020 0.0001 0.0006 0.0001
C15 2.362 0.071 -0.381 -0.0191 -0.0171 0.0464
C16 2.965 -1.942 -1.970 -0.0028 0.0163 0.0082
H17 4.403 -7.994 -5.750 0.0000 -0.0001 -0.0001
H18 2.782 -5.080 -6.147 0.0000 -0.0002 -0.0001
H19 5.906 -5.116 -4.898 0.0003 -0.0001 -0.0001
H20 1.378 -6.773 1.910 -0.0001 0.0010 0.0004
H21 0.320 -3.180 4.720 -0.0009 -0.0085 0.0023
H22 1.123 1.382 5.688 -0.0015 0.0067 0.0055
H23 1.718 3.541 3.180 0.0012 -0.0039 -0.0032
H24 -8.379 4.833 -0.055 -0.0002 0.0000 0.0000
H25 -5.520 4.965 -1.835 -0.0003 0.0002 0.0003
H26 2.620 1.986 -1.045 -0.0007 0.0003 0.0021
H27 3.707 -1.561 -3.830 0.0001 0.0006 -0.0001

Bond to hydrogen, length, relaxed length, force on H away from its neighbour:
C1–H17 2.048 2.048 0.0001
C1–H18 2.062 2.062 0.0000
C1–H19 2.061 2.061 0.0002
C4–H20 2.041 2.041 -0.0008
C5–H21 2.045 2.045 0.0039
C7–H22 2.052 2.052 0.0036
C7–H23 2.053 2.053 -0.0019
C12–H24 2.050 2.050 0.0002
C12–H25 2.055 2.055 -0.0004
C15–H26 2.043 2.043 -0.0005
C16–H27 2.038 2.038 0.0002